Reaction thermochemistry, computed (gas phase, 298.15 K, from a machine-learned potential, ±0.8 kcal/mol)

reaction: type, heat of reaction (kcal/mol)
c1nc2c(s1)CSC1NCCC21 + ClCl ⇌ Clc1nc2c(s1)CSC1NCCC21 + Cl: chlorination of the aromatic ring, -27.0
c1nc2c(s1)CSC1NCCC21 + ClCl ⇌ ClC12CCNC1SCc1scnc12 + Cl: chlorination of a saturated carbon, -28.7
c1nc2c(s1)CSC1NCCC21 + ClCl ⇌ ClC12NCCC1c1ncsc1CS2 + Cl: chlorination of a saturated carbon, -32.7
c1nc2c(s1)CSC1NCCC21 + OO ⇌ O=S1Cc2scnc2C2CCNC21 + O: oxidation of the sulfur atom with hydrogen peroxide, -51.5
c1nc2c(s1)CSC1NCCC21 + O[N+](=O)[O-] ⇌ O=[N+]([O-])c1nc2c(s1)CSC1NCCC21 + O: nitration of the aromatic ring with nitric acid, -24.9
c1nc2c(s1)SCCC2 + ClCl ⇌ ClC1CSc2scnc2C1 + Cl: chlorination of a saturated carbon, -30.4
c1nc2c(s1)SCCC2 + ClCl ⇌ ClC1CCc2ncsc2S1 + Cl: chlorination of a saturated carbon, -28.6
c1nc2c(s1)SCCC2 + OO ⇌ O=S1CCCc2ncsc21 + O: oxidation of the sulfur atom with hydrogen peroxide, -49.4
c1nc2c(s1)SCCC2 + O[N+](=O)[O-] ⇌ O=[N+]([O-])c1nc2c(s1)SCCC2 + O: nitration of the aromatic ring with nitric acid, -24.8
c1nc2c(s1)SCCC2 + ClCl ⇌ Clc1nc2c(s1)SCCC2 + Cl: chlorination of the aromatic ring, -27.0
c1nc2cc(CC3CCSCS3)ncc2[nH]1 + OO ⇌ O=S1CSCCC1Cc1cc2nc[nH]c2cn1 + O: oxidation of the sulfur atom with hydrogen peroxide, -54.2
c1nc2cc(CC3CCSCS3)ncc2[nH]1 + OO ⇌ O=S1CCC(Cc2cc3nc[nH]c3cn2)SC1 + O: oxidation of the sulfur atom with hydrogen peroxide, -54.0
c1nc2cc(CC3CCSCS3)ncc2[nH]1 + O[N+](=O)[O-] ⇌ O=[N+]([O-])c1c(CC2CCSCS2)ncc2[nH]cnc12 + O: nitration of the aromatic ring with nitric acid, -24.2
c1nc2cc(CC3CCSCS3)ncc2[nH]1 + ClCl ⇌ ClC1SCCC(Cc2cc3nc[nH]c3cn2)S1 + Cl: chlorination of a saturated carbon, -28.8
c1nc2cc(CC3CCSCS3)ncc2[nH]1 + ClCl ⇌ ClC1CC(Cc2cc3nc[nH]c3cn2)SCS1 + Cl: chlorination of a saturated carbon, -29.3
c1nc2cc(CC3CCSCS3)ncc2[nH]1 + ClCl ⇌ Clc1c(CC2CCSCS2)ncc2[nH]cnc12 + Cl: chlorination of the aromatic ring, -28.6
c1nc2cc(CC3CCSCS3)ncc2[nH]1 + O[N+](=O)[O-] ⇌ O=[N+]([O-])c1nc2cc(CC3CCSCS3)ncc2[nH]1 + O: nitration of the aromatic ring with nitric acid, -25.6